Calculated reaction thermochemistry (gas phase, 298.15 K, from a machine-learned potential, ±3 kJ/mol):

reaction,type,reaction enthalpy (kJ/mol),Gibbs energy of reaction (kJ/mol)
NCN1CCNCC1 + chlorine (ClCl) ⇌ NCN1CCNCC1Cl + hydrogen chloride (Cl),chlorination of a saturated carbon,-129.4,-126.9
NCN1CCNCC1 + chlorine (ClCl) ⇌ NCN1CCNC(Cl)C1 + hydrogen chloride (Cl),chlorination of a saturated carbon,-145.6,-143.7
CSC1CCC(C)NC1 + hydrogen peroxide (OO) ⇌ CC1CCC(S(C)=O)CN1 + water (O),oxidation of the sulfur atom with hydrogen peroxide,-217.2,-210.4
CSC1CCC(C)NC1 + chlorine (ClCl) ⇌ CSC1CNC(C)C(Cl)C1 + hydrogen chloride (Cl),chlorination of a saturated carbon,-131.0,-127.8
CSC1CCC(C)NC1 + chlorine (ClCl) ⇌ CC1CCC(SCCl)CN1 + hydrogen chloride (Cl),chlorination of a saturated carbon,-114.0,-110.3
CC=CCC(C)(C)C + hydrogen chloride (Cl) ⇌ CCC(Cl)CC(C)(C)C,addition of hydrogen chloride to the C=C bond,-55.1,-7.4
CC=CCC(C)(C)C + hydrogen ([H][H]) ⇌ CCCCC(C)(C)C,hydrogenation of the C=C bond,-112.6,-76.1
CC=CCC(C)(C)C + water (O) ⇌ CC(O)CCC(C)(C)C,addition of water to the C=C bond,-38.5,9.7
CC=CCC(C)(C)C + hydrogen bromide (Br) ⇌ CC(Br)CCC(C)(C)C,addition of hydrogen bromide to the C=C bond,-70.7,-23.3